## Calculated isomers of C8H17ClO (isolated molecules, 298.15 K, ±0.02 eV)

isomer: enthalpy above the lowest of these (eV)
- CC(C)(C)C[C@H](CO)CCl: 0.000
- CO[C@H](Cl)CCC(C)(C)C: 0.148
- COCC[C@H](Cl)C(C)(C)C: 0.300